Computed bond lengths and angles (isolated molecules, atoms numbered as in the SMILES, hydrogens last)

COc1cnc(C(C)(C)C)cn1:

bond: length (Å)
C1-O2: 1.426
O2-C3: 1.343
C3:C4: 1.408
C4:N5: 1.315
N5:C6: 1.353
C6-C7: 1.517
C7-C8: 1.531
C7-C9: 1.525
C7-C10: 1.531
C6:C11: 1.383
C11:N12: 1.348
N12:C3: 1.312

angle: value (degrees)
C1-O2-C3: 115.8
O2-C3-C4: 117.0
O2-C3-N12: 120.9
C4-C3-N12: 122.1
C3-C4-N5: 121.2
C4-N5-C6: 118.0
N5-C6-C7: 116.0
N5-C6-C11: 119.6
C7-C6-C11: 124.4
C6-C7-C8: 108.7
C6-C7-C9: 112.0
C6-C7-C10: 108.5
C8-C7-C9: 109.2
C8-C7-C10: 109.3

CC(C)(C)[C@@H]1S[C@@H](C(=O)N[C@H]2C[C@@H]2S(C)(=O)=O)[C@H](Cl)[C@]1(Br)CO:

bond: length (Å)
C1-C2: 1.524
C2-C3: 1.536
C2-C4: 1.531
C2-C5: 1.562
C5-S6: 1.846
S6-C7: 1.809
C7-C8: 1.533
C8=O9: 1.220
C8-N10: 1.347
N10-C11: 1.425
C11-C12: 1.493
C12-C13: 1.504
C13-S14: 1.752
S14-C15: 1.762
S14=O16: 1.433
S14=O17: 1.437
C7-C18: 1.523
C18-Cl19: 1.794
C18-C20: 1.534
C20-Br21: 2.002
C20-C22: 1.532
C22-O23: 1.402
C20-C5: 1.556
C13-C11: 1.503

angle: value (degrees)
C1-C2-C3: 108.2
C1-C2-C4: 109.7
C1-C2-C5: 115.5
C3-C2-C4: 106.5
C3-C2-C5: 105.7
C4-C2-C5: 110.9
C2-C5-S6: 109.9
C2-C5-C20: 123.6
S6-C5-C20: 104.8
C5-S6-C7: 97.2
S6-C7-C8: 117.4
S6-C7-C18: 106.7
C8-C7-C18: 111.1
C7-C8-O9: 119.4

O=C(/C=C/CO)CC(F)(F)F:

bond: length (Å)
O1=C2: 1.212
C2-C3: 1.481
C3=C4: 1.335
C4-C5: 1.493
C5-O6: 1.410
C2-C7: 1.523
C7-C8: 1.507
C8-F9: 1.341
C8-F10: 1.336
C8-F11: 1.334

angle: value (degrees)
O1-C2-C3: 123.1
O1-C2-C7: 119.8
C3-C2-C7: 117.1
C2-C3-C4: 120.5
C3-C4-C5: 124.5
C4-C5-O6: 114.4
C2-C7-C8: 112.9
C7-C8-F9: 112.2
C7-C8-F10: 110.9
C7-C8-F11: 111.8
F9-C8-F10: 107.1
F9-C8-F11: 107.1
F10-C8-F11: 107.5

COc1[nH]ccc1S[C@@H]1CCC[C@@H]2C[C@@H]3NCO[C@H]3OCS[C@H]21:

bond: length (Å)
C1-O2: 1.432
O2-C3: 1.351
C3:N4: 1.362
N4:C5: 1.377
C5:C6: 1.368
C6:C7: 1.431
C7-S8: 1.747
S8-C9: 1.838
C9-C10: 1.521
C10-C11: 1.534
C11-C12: 1.534
C12-C13: 1.529
C13-C14: 1.530
C14-C15: 1.523
C15-N16: 1.472
N16-C17: 1.437
C17-O18: 1.434
O18-C19: 1.392
C19-O20: 1.415
O20-C21: 1.399
C21-S22: 1.814
S22-C23: 1.831
C7:C3: 1.381
C23-C9: 1.539
C23-C13: 1.540
C19-C15: 1.564

angle: value (degrees)
C1-O2-C3: 114.4
O2-C3-N4: 118.7
O2-C3-C7: 132.5
N4-C3-C7: 108.6
C3-N4-C5: 109.5
N4-C5-C6: 107.8
C5-C6-C7: 107.9
C6-C7-S8: 127.7
C6-C7-C3: 106.2
S8-C7-C3: 125.9
C7-S8-C9: 99.6
S8-C9-C10: 109.2
S8-C9-C23: 112.4
C10-C9-C23: 111.0

COc1[nH]ccc1S[C@@H]1CCC[C@@H]2C[C@H]3NCO[C@@H]3OCS[C@@H]21:

bond: length (Å)
C1-O2: 1.432
O2-C3: 1.351
C3:N4: 1.362
N4:C5: 1.377
C5:C6: 1.369
C6:C7: 1.430
C7-S8: 1.750
S8-C9: 1.827
C9-C10: 1.524
C10-C11: 1.528
C11-C12: 1.528
C12-C13: 1.528
C13-C14: 1.531
C14-C15: 1.521
C15-N16: 1.471
N16-C17: 1.437
C17-O18: 1.435
O18-C19: 1.390
C19-O20: 1.411
O20-C21: 1.397
C21-S22: 1.811
S22-C23: 1.832
C7:C3: 1.380
C23-C9: 1.532
C23-C13: 1.539
C19-C15: 1.562

angle: value (degrees)
C1-O2-C3: 113.7
O2-C3-N4: 119.1
O2-C3-C7: 132.2
N4-C3-C7: 108.6
C3-N4-C5: 109.6
N4-C5-C6: 107.7
C5-C6-C7: 107.9
C6-C7-S8: 126.9
C6-C7-C3: 106.3
S8-C7-C3: 126.8
C7-S8-C9: 99.1
S8-C9-C10: 112.3
S8-C9-C23: 110.1
C10-C9-C23: 111.3

OCCc1ncc(Br)s1:

bond: length (Å)
O1-C2: 1.409
C2-C3: 1.525
C3-C4: 1.498
C4:N5: 1.305
N5:C6: 1.373
C6:C7: 1.359
C7-Br8: 1.862
C7:S9: 1.717
S9:C4: 1.730

angle: value (degrees)
O1-C2-C3: 112.4
C2-C3-C4: 111.7
C3-C4-N5: 123.8
C3-C4-S9: 122.0
N5-C4-S9: 114.1
C4-N5-C6: 111.6
N5-C6-C7: 114.7
C6-C7-Br8: 127.5
C6-C7-S9: 110.4
Br8-C7-S9: 122.1
C7-S9-C4: 89.2